# Calculated bonds broken and formed (isolated molecules, 298.15 K, bond dissociation enthalpies in kJ/mol, ±3 kJ/mol)

O=C(O)c1ccc2cc(F)oc2c1 + CCl → C + O=C(O)c1ccc2c(Cl)c(F)oc2c1
Broken: H-C in O=C(O)c1ccc2cc(F)oc2c1 511.9, C-Cl in CCl 349.7
Formed: H-C in C 438.0, C-Cl in O=C(O)c1ccc2c(Cl)c(F)oc2c1 423.5
ΔH = 861.6 - 861.5 = 0.1 kJ/mol